Distorted molecules, calculated positions (bohr), relaxed positions (bohr), forces (hartree/bohr, ±0.00018) and work on the way back, half of force times distance (hartree). Atoms in the order of the SMILES, hydrogens last

## COc1ccc([C@H]2CCC=C[C@@H]2Br)cc1

C1: at (-3.141, 3.567, 8.592); relaxed (-3.177, 3.512, 8.587); force (-0.0406, -0.0556, -0.0240); work (0.0023)
O2: at (-3.701, 3.970, 5.994); relaxed (-3.773, 3.986, 6.027); force (-0.0146, 0.0171, 0.0243); work (0.0011)
C3: at (-2.455, 2.614, 4.298); relaxed (-2.476, 2.633, 4.266); force (-0.0026, 0.0023, -0.0402); work (0.0007)
C4: at (-3.099, 3.175, 1.723); relaxed (-3.095, 3.133, 1.750); force (0.0290, -0.0305, 0.0193); work (0.0010)
C5: at (-1.860, 1.902, -0.197); relaxed (-1.881, 1.852, -0.177); force (-0.0071, -0.0026, 0.0419); work (0.0006)
C6: at (-0.118, 0.006, 0.421); relaxed (-0.018, 0.045, 0.338); force (0.0234, 0.0014, -0.0636); work (0.0038)
C7: at (1.281, -1.314, -1.789); relaxed (1.306, -1.344, -1.762); force (0.0112, -0.0104, 0.0329); work (0.0007)
C8: at (-0.505, -2.763, -3.393); relaxed (-0.533, -2.787, -3.474); force (-0.0171, -0.0047, -0.0426); work (0.0020)
C9: at (0.939, -4.420, -5.343); relaxed (0.902, -4.456, -5.329); force (-0.0244, -0.0208, 0.0088); work (0.0009)
C10: at (3.025, -3.028, -6.559); relaxed (2.986, -3.023, -6.602); force (0.0082, -0.0075, -0.0208); work (0.0003)
C11: at (3.857, -0.808, -5.696); relaxed (3.862, -0.811, -5.759); force (0.0350, 0.0007, -0.0486); work (0.0016)
C12: at (2.954, 0.386, -3.424); relaxed (2.898, 0.413, -3.405); force (-0.0336, 0.0268, 0.0269); work (0.0016)
Br13: at (5.804, 1.583, -1.442); relaxed (5.817, 1.628, -1.441); force (0.0059, 0.0020, 0.0043); work (0.0001)
C14: at (0.527, -0.497, 2.823); relaxed (0.572, -0.426, 2.848); force (-0.0190, 0.0170, 0.0290); work (0.0005)
C15: at (-0.664, 0.815, 4.802); relaxed (-0.634, 0.843, 4.822); force (0.0134, -0.0102, 0.0162); work (0.0002)
H16: at (-3.509, 1.522, 9.083); relaxed (-3.562, 1.550, 9.091); force (0.0009, 0.0189, -0.0036); work (0.0002)
H17: at (-1.278, 3.882, 8.954); relaxed (-1.201, 3.945, 8.986); force (0.0536, 0.0158, 0.0119); work (0.0028)
H18: at (-4.371, 4.698, 9.666); relaxed (-4.383, 4.752, 9.687); force (-0.0124, 0.0167, 0.0102); work (0.0006)
H19: at (-4.551, 4.456, 1.366); relaxed (-4.531, 4.529, 1.357); force (-0.0192, 0.0222, -0.0050); work (0.0006)
H20: at (-2.353, 2.315, -2.063); relaxed (-2.394, 2.268, -2.112); force (-0.0042, 0.0038, -0.0275); work (0.0007)
H21: at (2.540, -2.780, -0.987); relaxed (2.593, -2.725, -0.918); force (-0.0010, 0.0085, 0.0030); work (0.0003)
H22: at (-1.699, -1.410, -4.478); relaxed (-1.698, -1.440, -4.522); force (0.0034, -0.0083, 0.0058); work (0.0000)
H23: at (-1.773, -3.957, -2.297); relaxed (-1.805, -3.907, -2.305); force (0.0010, 0.0024, 0.0031); work (0.0000)
H24: at (1.636, -6.139, -4.330); relaxed (1.693, -6.090, -4.339); force (-0.0015, 0.0105, -0.0084); work (0.0003)
H25: at (-0.381, -5.163, -6.849); relaxed (-0.382, -5.217, -6.753); force (0.0117, 0.0086, 0.0166); work (0.0006)
H26: at (3.779, -3.892, -8.342); relaxed (3.795, -3.819, -8.304); force (-0.0039, 0.0138, 0.0199); work (0.0009)
H27: at (5.354, 0.214, -6.834); relaxed (5.329, 0.180, -6.779); force (-0.0195, -0.0123, 0.0175); work (0.0009)
H28: at (1.866, 2.153, -3.786); relaxed (1.880, 2.152, -3.822); force (0.0103, -0.0099, -0.0022); work (0.0001)
H29: at (1.911, -1.836, 3.286); relaxed (2.021, -1.799, 3.296); force (0.0173, -0.0168, 0.0028); work (0.0007)
H30: at (-0.081, 0.416, 6.743); relaxed (-0.112, 0.424, 6.746); force (-0.0035, 0.0011, -0.0078); work (0.0000)

Sum of the work: 0.0260 hartree. Energy above the relaxed shape: 0.0257 hartree

## CC(=O)OOC(=O)Cc1ccncc1

C1: at (7.220, 1.430, 3.015); relaxed (7.620, 1.066, 2.723); force (0.1065, -0.0919, -0.0946); work (0.0518)
C2: at (5.011, 0.063, 2.298); relaxed (5.011, 0.063, 2.298); force (-0.0481, 0.0095, 0.0110); work (0.0000)
O3: at (4.271, -1.198, 0.585); relaxed (4.271, -1.198, 0.585); force (0.0141, 0.0023, 0.0025); work (0.0000)
O4: at (3.503, 0.896, 4.250); relaxed (3.503, 0.896, 4.250); force (-0.0280, -0.0086, 0.0032); work (0.0000)
O5: at (0.941, 0.126, 3.845); relaxed (0.941, 0.126, 3.845); force (-0.0074, -0.0012, 0.0031); work (0.0000)
C6: at (-0.218, 1.745, 2.167); relaxed (-0.218, 1.745, 2.167); force (0.0002, -0.0023, 0.0025); work (0.0000)
O7: at (0.793, 3.501, 1.192); relaxed (0.793, 3.501, 1.192); force (0.0008, 0.0010, -0.0008); work (0.0000)
C8: at (-2.903, 0.863, 1.798); relaxed (-2.903, 0.863, 1.798); force (0.0006, -0.0002, -0.0007); work (0.0000)
C9: at (-3.261, -0.243, -0.807); relaxed (-3.261, -0.243, -0.807); force (-0.0005, 0.0007, 0.0005); work (0.0000)
C10: at (-5.234, 0.547, -2.347); relaxed (-5.234, 0.547, -2.347); force (0.0000, -0.0005, -0.0002); work (0.0000)
C11: at (-5.526, -0.562, -4.711); relaxed (-5.526, -0.562, -4.711); force (0.0009, -0.0004, 0.0000); work (0.0000)
N12: at (-4.001, -2.354, -5.617); relaxed (-4.001, -2.354, -5.617); force (-0.0005, 0.0005, 0.0001); work (0.0000)
C13: at (-2.097, -3.081, -4.126); relaxed (-2.097, -3.081, -4.126); force (-0.0004, 0.0001, -0.0001); work (0.0000)
C14: at (-1.649, -2.102, -1.734); relaxed (-1.649, -2.102, -1.734); force (0.0007, 0.0000, 0.0001); work (0.0000)
H15: at (8.057, 1.184, 4.725); relaxed (8.057, 1.184, 4.725); force (0.0059, 0.0048, 0.0559); work (0.0000)
H16: at (8.958, -0.146, 1.753); relaxed (8.958, -0.146, 1.753); force (-0.0428, 0.0416, 0.0330); work (0.0000)
H17: at (7.710, 2.957, 1.922); relaxed (7.710, 2.957, 1.922); force (-0.0012, 0.0447, -0.0155); work (0.0000)
H18: at (-4.116, 2.505, 2.043); relaxed (-4.116, 2.505, 2.043); force (-0.0003, 0.0003, 0.0000); work (0.0000)
H19: at (-3.376, -0.528, 3.239); relaxed (-3.376, -0.528, 3.239); force (0.0000, -0.0001, 0.0000); work (0.0000)
H20: at (-6.529, 2.003, -1.731); relaxed (-6.529, 2.003, -1.731); force (-0.0001, 0.0001, 0.0001); work (0.0000)
H21: at (-7.051, 0.027, -5.939); relaxed (-7.051, 0.027, -5.939); force (-0.0003, 0.0000, -0.0001); work (0.0000)
H22: at (-0.862, -4.520, -4.889); relaxed (-0.862, -4.520, -4.889); force (0.0002, -0.0002, 0.0000); work (0.0000)
H23: at (-0.042, -2.746, -0.645); relaxed (-0.042, -2.746, -0.645); force (-0.0003, -0.0001, -0.0001); work (0.0000)

Sum of the work: 0.0518 hartree. Energy above the relaxed shape: 0.0696 hartree

## CC(=O)CC[SiH2][S@](C)=O

C1: at (0.786, -1.011, -4.723); relaxed (0.591, -1.023, -5.028); force (-0.0825, 0.0076, -0.0921); work (0.0220)
C2: at (1.167, -1.463, -2.095); relaxed (1.012, -1.584, -2.282); force (-0.0365, -0.1128, 0.0415); work (0.0058)
O3: at (0.130, -3.501, -1.061); relaxed (-0.017, -3.332, -1.214); force (0.0415, 0.0937, -0.0327); work (0.0074)
C4: at (3.059, 0.082, -0.792); relaxed (2.871, 0.116, -0.917); force (-0.0031, 0.0833, -0.0084); work (0.0022)
C5: at (2.713, 0.022, 2.106); relaxed (2.640, -0.034, 1.960); force (-0.0140, 0.0051, -0.0222); work (0.0020)
Si6: at (0.219, 2.208, 3.476); relaxed (0.385, 2.240, 3.424); force (0.0327, 0.0134, -0.0131); work (0.0033)
S7: at (-3.426, 2.388, 1.589); relaxed (-3.294, 2.329, 1.486); force (0.0128, -0.0177, -0.0560); work (0.0043)
C8: at (-4.211, -0.888, 2.376); relaxed (-4.367, -0.816, 2.260); force (-0.0870, 0.0165, -0.0475); work (0.0101)
O9: at (-2.831, 2.499, -1.399); relaxed (-2.593, 2.374, -1.281); force (-0.0090, -0.0024, 0.0636); work (0.0028)
H10: at (2.335, -0.429, -5.967); relaxed (2.371, -0.604, -5.975); force (0.0041, -0.0015, 0.0135); work (0.0002)
H11: at (-0.404, -2.573, -5.866); relaxed (-0.352, -2.604, -5.935); force (0.0347, 0.0242, 0.0347); work (-0.0007)
H12: at (-0.736, 0.587, -4.985); relaxed (-0.603, 0.652, -5.127); force (0.0312, -0.0197, 0.0139); work (0.0004)
H13: at (4.898, -0.588, -1.487); relaxed (4.744, -0.530, -1.516); force (-0.0018, 0.0005, 0.0071); work (0.0001)
H14: at (2.906, 2.350, -1.737); relaxed (2.657, 2.033, -1.644); force (0.0038, -0.0660, 0.0286); work (0.0113)
H15: at (4.465, 0.526, 3.053); relaxed (4.462, 0.377, 2.846); force (0.0001, -0.0064, 0.0047); work (0.0000)
H16: at (2.053, -1.896, 2.358); relaxed (2.139, -1.961, 2.494); force (0.0080, -0.0088, 0.0152); work (0.0017)
H17: at (-0.054, 1.643, 6.193); relaxed (-0.089, 1.691, 6.120); force (-0.0052, 0.0014, -0.0004); work (0.0001)
H18: at (1.262, 4.803, 2.981); relaxed (1.269, 4.864, 3.117); force (-0.0062, -0.0051, 0.0065); work (0.0003)
H19: at (-6.248, -1.125, 1.233); relaxed (-6.169, -1.063, 1.304); force (0.0498, 0.0059, 0.0325); work (0.0033)
H20: at (-3.128, -2.361, 1.580); relaxed (-3.019, -2.222, 1.609); force (0.0255, -0.0090, -0.0045); work (0.0007)
H21: at (-4.645, -1.011, 4.341); relaxed (-4.641, -0.905, 4.300); force (0.0011, -0.0021, 0.0148); work (-0.0004)

Sum of the work: 0.0768 hartree. Energy above the relaxed shape: 0.0845 hartree